## Calculated heats of reaction (isolated molecules, 298.15 K, ±0.5 to 1 kcal/mol)

{"reaction": "CC(=O)C=C(O)C=O + hydroxylamine (NO) = CC(C=C(O)C=O)=NO + water (O)", "type": "oxime formation", "heat_of_reaction_kcal_per_mol": -9.6, "gibbs_energy_of_reaction_kcal_per_mol": -8.0, "log10_k": 5.9}
{"reaction": "CC(=O)C=C(O)C=O + hydrogen cyanide (C#N) = CC(O)(C#N)C=C(O)C=O", "type": "addition of hydrogen cyanide to the carbonyl group", "heat_of_reaction_kcal_per_mol": -4.1, "gibbs_energy_of_reaction_kcal_per_mol": 7.4, "log10_k": -5.5}
{"reaction": "CC(=O)C=C(O)C=O + chlorine (ClCl) = O=CC(O)=CC(=O)CCl + hydrogen chloride (Cl)", "type": "chlorination of a saturated carbon", "heat_of_reaction_kcal_per_mol": -23.8, "gibbs_energy_of_reaction_kcal_per_mol": -23.1, "log10_k": 16.9}
{"reaction": "CC(=O)C=C(O)C=O + water (O) = CC(=O)C(O)C(O)C=O", "type": "addition of water to the C=C bond", "heat_of_reaction_kcal_per_mol": 1.0, "gibbs_energy_of_reaction_kcal_per_mol": 12.1, "log10_k": -8.9}
{"reaction": "CC(=O)C=C(O)C=O + hydrogen cyanide (C#N) = CC(=O)C=C(O)C(O)C#N", "type": "addition of hydrogen cyanide to the carbonyl group", "heat_of_reaction_kcal_per_mol": -12.5, "gibbs_energy_of_reaction_kcal_per_mol": -1.4, "log10_k": 1.0}
{"reaction": "CC(=O)C=C(O)C=O + 1,3-butadiene (C=CC=C) = CC(=O)C1CC=CCC1(O)C=O", "type": "Diels-Alder reaction with 1,3-butadiene", "heat_of_reaction_kcal_per_mol": -30.4, "gibbs_energy_of_reaction_kcal_per_mol": -15.5, "log10_k": 11.4}
{"reaction": "CC(=O)C=C(O)C=O + hydrogen chloride (Cl) = CC(=O)CC(O)(Cl)C=O", "type": "addition of hydrogen chloride to the C=C bond", "heat_of_reaction_kcal_per_mol": -5.6, "gibbs_energy_of_reaction_kcal_per_mol": 5.1, "log10_k": -3.8}
{"reaction": "CC(=O)C=C(O)C=O + methylamine (CN) = CN=C(C)C=C(O)C=O + water (O)", "type": "imine formation with methylamine", "heat_of_reaction_kcal_per_mol": -3.0, "gibbs_energy_of_reaction_kcal_per_mol": -1.8, "log10_k": 1.3}
{"reaction": "O=NC(Cc1ccc(C(F)(F)F)cc1)C(=O)O + methane (C) = acetic acid (CC(=O)O) + O=NCCc1ccc(C(F)(F)F)cc1", "type": "exchange of groups with methane", "heat_of_reaction_kcal_per_mol": 0.0, "gibbs_energy_of_reaction_kcal_per_mol": -3.2, "log10_k": 2.3}
{"reaction": "O=NC(Cc1ccc(C(F)(F)F)cc1)C(=O)O = O=NCCc1ccc(C(F)(F)F)cc1 + carbon dioxide (O=C=O)", "type": "loss of carbon dioxide", "heat_of_reaction_kcal_per_mol": -9.1, "gibbs_energy_of_reaction_kcal_per_mol": -20.3, "log10_k": 14.8}
{"reaction": "O=NC(Cc1ccc(C(F)(F)F)cc1)C(=O)O + chlorine (ClCl) = O=NC(Cc1ccc(C(F)(F)F)cc1Cl)C(=O)O + hydrogen chloride (Cl)", "type": "chlorination of the aromatic ring", "heat_of_reaction_kcal_per_mol": -29.5, "gibbs_energy_of_reaction_kcal_per_mol": -28.5, "log10_k": 20.9}
{"reaction": "O=NC(Cc1ccc(C(F)(F)F)cc1)C(=O)O + nitric acid (O[N+](=O)[O-]) = O=NC(Cc1ccc(C(F)(F)F)cc1[N+](=O)[O-])C(=O)O + water (O)", "type": "nitration of the aromatic ring with nitric acid", "heat_of_reaction_kcal_per_mol": -27.0, "gibbs_energy_of_reaction_kcal_per_mol": -24.9, "log10_k": 18.2}
{"reaction": "O=NC(Cc1ccc(C(F)(F)F)cc1)C(=O)O + methane (C) = CC(N=O)C(=O)O + Cc1ccc(C(F)(F)F)cc1", "type": "exchange of groups with methane", "heat_of_reaction_kcal_per_mol": 2.2, "gibbs_energy_of_reaction_kcal_per_mol": -1.6, "log10_k": 1.2}
{"reaction": "O=NC(Cc1ccc(C(F)(F)F)cc1)C(=O)O + chlorine (ClCl) = O=NC(Cc1ccc(C(F)(F)F)c(Cl)c1)C(=O)O + hydrogen chloride (Cl)", "type": "chlorination of the aromatic ring", "heat_of_reaction_kcal_per_mol": -26.1, "gibbs_energy_of_reaction_kcal_per_mol": -25.2, "log10_k": 18.5}
{"reaction": "O=NC(Cc1ccc(C(F)(F)F)cc1)C(=O)O + chlorine (ClCl) = O=NC(C(=O)O)C(Cl)c1ccc(C(F)(F)F)cc1 + hydrogen chloride (Cl)", "type": "chlorination of a saturated carbon", "heat_of_reaction_kcal_per_mol": -26.3, "gibbs_energy_of_reaction_kcal_per_mol": -25.7, "log10_k": 18.8}
{"reaction": "O=NC(Cc1ccc(C(F)(F)F)cc1)C(=O)O + nitric acid (O[N+](=O)[O-]) = O=NC(Cc1ccc(C(F)(F)F)c([N+](=O)[O-])c1)C(=O)O + water (O)", "type": "nitration of the aromatic ring with nitric acid", "heat_of_reaction_kcal_per_mol": -22.0, "gibbs_energy_of_reaction_kcal_per_mol": -20.0, "log10_k": 14.7}
{"reaction": "O=[N+]([O-])C=CC[SiH3] + methane (C) = CC=C[N+](=O)[O-] + C[SiH3]", "type": "exchange of groups with methane", "heat_of_reaction_kcal_per_mol": 0.5, "gibbs_energy_of_reaction_kcal_per_mol": -0.6, "log10_k": 0.5}
{"reaction": "O=[N+]([O-])C=CC[SiH3] + hydrogen bromide (Br) = O=[N+]([O-])C(Br)CC[SiH3]", "type": "addition of hydrogen bromide to the C=C bond", "heat_of_reaction_kcal_per_mol": -11.6, "gibbs_energy_of_reaction_kcal_per_mol": -1.0, "log10_k": 0.7}
{"reaction": "O=[N+]([O-])C=CC[SiH3] + water (O) = O=[N+]([O-])CC(O)C[SiH3]", "type": "addition of water to the C=C bond", "heat_of_reaction_kcal_per_mol": -11.6, "gibbs_energy_of_reaction_kcal_per_mol": 0.2, "log10_k": -0.1}
{"reaction": "O=[N+]([O-])C=CC[SiH3] + hydrogen chloride (Cl) = O=[N+]([O-])CC(Cl)C[SiH3]", "type": "addition of hydrogen chloride to the C=C bond", "heat_of_reaction_kcal_per_mol": -13.1, "gibbs_energy_of_reaction_kcal_per_mol": -2.4, "log10_k": 1.7}
{"reaction": "O=[N+]([O-])C=CC[SiH3] + hydrogen ([H][H]) = O=[N+]([O-])CCC[SiH3]", "type": "hydrogenation of the C=C bond", "heat_of_reaction_kcal_per_mol": -28.6, "gibbs_energy_of_reaction_kcal_per_mol": -20.1, "log10_k": 14.7}
{"reaction": "O=[N+]([O-])C=CC[SiH3] + bromine (BrBr) = O=[N+]([O-])C(Br)C(Br)C[SiH3]", "type": "addition of bromine to the C=C bond", "heat_of_reaction_kcal_per_mol": -21.0, "gibbs_energy_of_reaction_kcal_per_mol": -9.4, "log10_k": 6.9}
{"reaction": "O=[N+]([O-])C=CC[SiH3] + chlorine (ClCl) = O=[N+]([O-])C=CC([SiH3])Cl + hydrogen chloride (Cl)", "type": "chlorination of a saturated carbon", "heat_of_reaction_kcal_per_mol": -25.4, "gibbs_energy_of_reaction_kcal_per_mol": -24.6, "log10_k": 18.0}
{"reaction": "O=[N+]([O-])C=CC[SiH3] + methane (C) = C=C[N+](=O)[O-] + CC[SiH3]", "type": "exchange of groups with methane", "heat_of_reaction_kcal_per_mol": 7.4, "gibbs_energy_of_reaction_kcal_per_mol": 5.6, "log10_k": -4.1}